Tautomers, computed (isolated molecules, 298.15 K, ±0.4 kcal/mol)

{"tautomer_a": "C#CC=C(O)C=CCN", "tautomer_b": "C#CCC(=O)C=CCN", "delta_h_a_to_b_kcal_per_mol": -0.9, "delta_g_a_to_b_kcal_per_mol": -1.5}
{"tautomer_a": "C#CC=C(O)C=CCS", "tautomer_b": "C#CCC(=O)C=CCS", "delta_h_a_to_b_kcal_per_mol": -1.4, "delta_g_a_to_b_kcal_per_mol": -1.6}